Conformers (calculated, isolated molecules, atoms numbered as in the SMILES, hydrogens last, ±0.1 kcal/mol)

**C#Cc1nc2c(o1)[C@H](S[C@H](Br)c1ncccc1O)CCCC2**

conformer,shape,energy above the lowest (kcal/mol)
1,C6-C8-S9-C10 -41°; C8-S9-C10-Br11 -173°; S9-C10-C12-N13 -142°; C16-C17-O18-H29 165°,0.00
2,C6-C8-S9-C10 -66°; C8-S9-C10-Br11 -177°; S9-C10-C12-N13 -131°; C16-C17-O18-H29 160°,0.45
3,C6-C8-S9-C10 75°; C8-S9-C10-Br11 170°; S9-C10-C12-N13 -132°; C16-C17-O18-H29 167°,2.21
4,C6-C8-S9-C10 74°; C8-S9-C10-Br11 169°; S9-C10-C12-N13 -132°; C16-C17-O18-H29 168°,2.21
5,C6-C8-S9-C10 81°; C8-S9-C10-Br11 176°; S9-C10-C12-N13 -134°; C16-C17-O18-H29 167°,3.56

**C#Cc1nc2c(o1)[C@H](S[C@@H](Br)c1ncccc1O)CCCC2**

conformer,shape,energy above the lowest (kcal/mol)
1,C6-C8-S9-C10 63°; C8-S9-C10-Br11 63°; S9-C10-C12-N13 121°; C16-C17-O18-H29 -178°,0.00
2,C6-C8-S9-C10 65°; C8-S9-C10-Br11 68°; S9-C10-C12-N13 -11°; C16-C17-O18-H29 -153°,0.50
3,C6-C8-S9-C10 52°; C8-S9-C10-Br11 -73°; S9-C10-C12-N13 -13°; C16-C17-O18-H29 -149°,2.35
4,C6-C8-S9-C10 174°; C8-S9-C10-Br11 -172°; S9-C10-C12-N13 130°; C16-C17-O18-H29 -165°,2.73
5,C6-C8-S9-C10 112°; C8-S9-C10-Br11 -64°; S9-C10-C12-N13 -16°; C16-C17-O18-H29 -149°,3.30

**C#Cc1nc2ccc(OC)cc2cc1N**

conformer,shape,energy above the lowest (kcal/mol)
1,C7-C8-O9-C10 -179°; C13-C14-N15-H24 162°,0.00
2,C7-C8-O9-C10 0°; C13-C14-N15-H24 161°,1.60

**C#Cc1nc2ccccc2nc1[C@H](C)C(=C)[C@@H]1CCC[C@H]2N[C@H]21**

conformer,shape,energy above the lowest (kcal/mol)
1,N11-C12-C13-C14 29°; C12-C13-C15-C16 -125°; C13-C15-C17-C18 -103°,0.00
2,N11-C12-C13-C14 28°; C12-C13-C15-C16 -130°; C13-C15-C17-C18 -94°,0.30
3,N11-C12-C13-C14 97°; C12-C13-C15-C16 121°; C13-C15-C17-C18 -107°,0.80
4,N11-C12-C13-C14 20°; C12-C13-C15-C16 27°; C13-C15-C17-C18 -113°,0.92
5,N11-C12-C13-C14 -118°; C12-C13-C15-C16 130°; C13-C15-C17-C18 -138°,1.80

**C#Cc1nc2ncnc([P@](C)CP(C)C)c2nc1Cl**

conformer,shape,energy above the lowest (kcal/mol)
1,N8-C9-P10-C11 -16°; C9-P10-C12-P13 -176°; P10-C12-P13-C14 77°,0.00
2,N8-C9-P10-C11 -26°; C9-P10-C12-P13 39°; P10-C12-P13-C14 -161°,0.19
3,N8-C9-P10-C11 -16°; C9-P10-C12-P13 54°; P10-C12-P13-C14 -87°,0.40
4,N8-C9-P10-C11 -15°; C9-P10-C12-P13 -157°; P10-C12-P13-C14 59°,0.52
5,N8-C9-P10-C11 118°; C9-P10-C12-P13 176°; P10-C12-P13-C14 175°,0.59

**C#Cc1ncc(C(=O)N(c2ccc(B(O)O)nn2)[Si](C)(C)C)[nH]1**

conformer,shape,energy above the lowest (kcal/mol)
1,C5-C6-C7-O8 167°; C6-C7-N9-C10 -8°; C7-N9-C10-C11 -75°; C12-C13-B14-O15 0°; C13-B14-O15-H28 180°; hydrogen bond O16-H···N17 2.26 Å,0.00
2,C5-C6-C7-O8 166°; C6-C7-N9-C10 -6°; C7-N9-C10-C11 -75°; C12-C13-B14-O15 1°; C13-B14-O15-H28 1°; hydrogen bond O16-H···N17 2.20 Å,4.42